Reaction enthalpies from bond strengths, calculated (gas phase, 298.15 K, bond dissociation enthalpies in kcal/mol, ±0.7 kcal/mol)

O=S(=O)(CCc1ccccc1)NCC(F)(F)F + ammonia (N) → NS(=O)(=O)CCc1ccccc1 + NCC(F)(F)F: ΔH 1.9 kcal/mol
  broken: S-N in O=S(=O)(CCc1ccccc1)NCC(F)(F)F 75.9, N-H in ammonia (N) 107.2
  formed: S-N in NS(=O)(=O)CCc1ccccc1 77.9, N-H in NCC(F)(F)F 103.3